Tautomers (computed, gas phase, 298.15 K, ±0.4 kcal/mol):

| tautomer A | tautomer B | ΔH (A to B) (kcal/mol) | ΔG (A to B) (kcal/mol) |
| --- | --- | --- | --- |
| C=C1NC=C(OCC)C(S(C)(=O)=O)=C1F | CCOc1cnc(C)c(F)c1S(C)(=O)=O | -25.6 | -25.7 |
| OCC(Cl)N=c1[nH]onc1F | OCC(Cl)Nc1nonc1F | -19.8 | -19.7 |
| CS(=O)(=O)c1cccc(N=CC(O)O)c1 | CS(=O)(=O)c1cccc(NCC(=O)O)c1 | -23.0 | -22.9 |
| CS(=O)(=O)c1cccc(NC=C(O)O)c1 | CS(=O)(=O)c1cccc(NCC(=O)O)c1 | -22.0 | -22.1 |
| COCC(O)=NCCN | COCC(=O)NCCN | -14.1 | -15.4 |
| COC=C(O)NCCN | COCC(=O)NCCN | -24.7 | -25.8 |
| CCC(O)=Nc1cccc(C(C)C)c1 | CCC(=O)Nc1cccc(C(C)C)c1 | -11.4 | -11.7 |
| CC=C(O)Nc1cccc(C(C)C)c1 | CCC(=O)Nc1cccc(C(C)C)c1 | -23.5 | -23.6 |
| C=C(O)OC(=O)C=O | CC(=O)OC(=O)C=O | -20.2 | -21.0 |
| OOCC(O)=CC1CC1 | O=C(COO)CC1CC1 | -9.7 | -10.0 |
| OOC=C(O)CC1CC1 | O=C(COO)CC1CC1 | -8.6 | -7.7 |
| C=C(O)CC(=N)C(O)O | CC(=O)CC(N)C(=O)O | -31.9 | -32.4 |
| CC(=O)C=C(N)C(O)O | CC(=O)CC(N)C(=O)O | -13.8 | -13.2 |
| C=C(O)C=C(N)C(O)O | CC(=O)CC(N)C(=O)O | -30.7 | -30.7 |
| CC(=O)CC(=N)C(O)O | CC(=O)CC(N)C(=O)O | -20.1 | -19.8 |